Conformers of O[C@@H](c1cccc(/C=N/c2cccnn2)c1)c1nn[nH]n1, calculated (isolated molecules, atoms numbered as in the SMILES, hydrogens last, machine-learned potential, ±0.004 eV):

conformer: shape | ΔE (eV)
1: H22-O1-C2-C3 -91°; O1-C2-C3-C4 0°; C6-C7-C8-N9 -1°; C8-N9-C10-C11 150°; O1-C2-C17-N18 -30°; hydrogen bond O1-H···N18 2.23 Å | 0.000
2: H22-O1-C2-C3 -105°; O1-C2-C3-C4 20°; C6-C7-C8-N9 -177°; C8-N9-C10-C11 -148°; O1-C2-C17-N18 -19°; hydrogen bond O1-H···N18 2.13 Å | 0.013
3: H22-O1-C2-C3 -87°; O1-C2-C3-C4 -179°; C6-C7-C8-N9 1°; C8-N9-C10-C11 -148°; O1-C2-C17-N18 152° | 0.026
4: H22-O1-C2-C3 -90°; O1-C2-C3-C4 -175°; C6-C7-C8-N9 -1°; C8-N9-C10-C11 152°; O1-C2-C17-N18 155°; hydrogen bond O1-H···N21 2.27 Å | 0.034
5: H22-O1-C2-C3 -113°; O1-C2-C3-C4 27°; C6-C7-C8-N9 -177°; C8-N9-C10-C11 150°; O1-C2-C17-N18 167°; hydrogen bond O1-H···N21 2.15 Å | 0.051